## Calculated reaction energies (gas phase, 298.15 K, machine-learned potential, ±4 kJ/mol)

reaction: type | reaction enthalpy (kJ/mol) | Gibbs energy of reaction (kJ/mol)
CCC[Si](C)(CCO)CNc1cc(S(C)(=O)=O)[nH]c1Cl + methane, C ⇌ ethane, CC + CC[Si](C)(CCO)CNc1cc(S(C)(=O)=O)[nH]c1Cl: exchange of groups with methane | 17.2 | 17.1
CCC[Si](C)(CCO)CNc1cc(S(C)(=O)=O)[nH]c1Cl + methane, C ⇌ CCC[Si](C)(CC)CNc1cc(S(C)(=O)=O)[nH]c1Cl + methanol, CO: exchange of groups with methane | 36.7 | 25.4